## Computed enthalpies of homolysis (gas phase, 298.15 K, ±1.9 kJ/mol)

### NCNc1cccnc1

bond	radicals formed	enthalpy of homolysis (kJ/mol)
C-H	NCNc1c[c]cnc1 + hydrogen atom, [H]	471
C-H	NCNc1[c]ccnc1 + hydrogen atom, [H]	466
C-H	NCNc1cc[c]nc1 + hydrogen atom, [H]	454
C-H	NCNc1[c]nccc1 + hydrogen atom, [H]	441
N-H	[NH]CNc1cccnc1 + hydrogen atom, [H]	425
C-N	[NH]CN + [c]1cccnc1	420
C-H	N[CH]Nc1cccnc1 + hydrogen atom, [H]	378
N-H	NC[N]c1cccnc1 + hydrogen atom, [H]	372
C-N	amino radical, [NH2] + [CH2]Nc1cccnc1	335
C-N	[CH2]N + [NH]c1cccnc1	291

### C#CCC(C)C

bond	radicals formed	enthalpy of homolysis (kJ/mol)
C-H	[C]#CCC(C)C + hydrogen atom, [H]	557
C-C	[C]#C + [CH2]C(C)C	526
C-H	C#CCC([CH2])C + hydrogen atom, [H]	426
C-H	C#CC[C](C)C + hydrogen atom, [H]	410
C-C	C#CC[CH]C + methyl radical, [CH3]	375
C-H	C#C[CH]C(C)C + hydrogen atom, [H]	375
C-C	C#C[CH2] + isopropyl radical, C[CH]C	325

### OB(O)c1cnsc1

bond	radicals formed	enthalpy of homolysis (kJ/mol)
B-O	hydroxyl radical, [OH] + O[B]c1cnsc1	614
C-B	O[B]O + [c]1cnsc1	509
C-H	OB(O)c1[c]snc1 + hydrogen atom, [H]	490
O-H	[O]B(O)c1cnsc1 + hydrogen atom, [H]	477
C-H	OB(O)c1[c]nsc1 + hydrogen atom, [H]	464

### C=CCCC

bond	radicals formed	enthalpy of homolysis (kJ/mol)
C-H	[CH]=CCCC + hydrogen atom, [H]	465
C-H	C=[C]CCC + hydrogen atom, [H]	450
C-H	[CH2]CCC=C + hydrogen atom, [H]	425
C-C	vinyl radical, [CH]=C + [CH2]CC	419
C-H	C=CC[CH]C + hydrogen atom, [H]	414
C-C	[CH2]CC=C + methyl radical, [CH3]	375
C-H	C=C[CH]CC + hydrogen atom, [H]	358
C-C	allyl radical, [CH2]C=C + ethyl radical, [CH2]C	310

### O=CC1CCCOC1

bond	radicals formed	enthalpy of homolysis (kJ/mol)
C-H	O=CC1C[CH]COC1 + hydrogen atom, [H]	421
C-H	O=CC1[CH]CCOC1 + hydrogen atom, [H]	418
C-H	O=CC1CC[CH]OC1 + hydrogen atom, [H]	405
C-H	O=CC1[CH]OCCC1 + hydrogen atom, [H]	401
C-H	O=[C]C1CCCOC1 + hydrogen atom, [H]	375
C-H	O=C[C]1CCCOC1 + hydrogen atom, [H]	372
C-C	formyl radical, [CH]=O + [CH]1CCCOC1	350

### C=CC=CC(=O)CCl

bond	radicals formed	enthalpy of homolysis (kJ/mol)
C-C	vinyl radical, [CH]=C + [CH]=CC(=O)CCl	491
C-H	[CH]=CC=CC(=O)CCl + hydrogen atom, [H]	469
C-H	C=CC=[C]C(=O)CCl + hydrogen atom, [H]	462
C-H	C=C[C]=CC(=O)CCl + hydrogen atom, [H]	426
C-C	[CH]=CC=C + O=[C]CCl	408
C-H	C=[C]C=CC(=O)CCl + hydrogen atom, [H]	406
C-H	C=CC=CC(=O)[CH]Cl + hydrogen atom, [H]	374
C-C	C=CC=C[C]=O + [CH2]Cl	331
C-Cl	[CH2]C(=O)C=CC=C + chlorine atom, [Cl]	316

### CP(C)CC(=O)C=[N+]=[N-]

bond	radicals formed	enthalpy of homolysis (kJ/mol)
C-H	CP(C)CC(=O)[C]=[N+]=[N-] + hydrogen atom, [H]	440
C-H	[CH2]P(C)CC(=O)C=[N+]=[N-] + hydrogen atom, [H]	410
C-H	CP(C)[CH]C(=O)C=[N+]=[N-] + hydrogen atom, [H]	374
C-C	CP(C)C[C]=O + [CH]=[N+]=[N-]	372
C-C	[CH2]P(C)C + [N-]=[N+]=C[C]=O	334
C-P	methyl radical, [CH3] + C[P]CC(=O)C=[N+]=[N-]	309
C-P	C[P]C + [CH2]C(=O)C=[N+]=[N-]	290

### C=C=CBr

bond	radicals formed	enthalpy of homolysis (kJ/mol)
C-H	C=C=[C]Br + hydrogen atom, [H]	396
C-H	[CH]=C=CBr + hydrogen atom, [H]	373
C-Br	[CH]=C=C + bromine atom, [Br]	240